Distorted molecules, calculated positions (Å) and forces (eV/Å, ±0.009). Atoms in the order of the SMILES, hydrogens last

FCCSSCc1ccncc1

Energy above the relaxed shape: 0.99 eV

atom x y z Fx Fy Fz
F1 -1.40 2.78 -1.97 0.01 0.00 0.02
C2 -1.49 2.61 -0.59 -0.04 0.00 -0.01
C3 -0.19 2.04 -0.08 0.04 -0.01 -0.02
S4 -0.26 1.77 1.72 -0.02 0.01 0.00
S5 -1.57 0.24 1.92 0.19 -0.13 0.08
C6 -0.49 -1.23 1.89 2.17 0.36 2.96
C7 0.26 -1.37 0.61 0.28 0.05 0.27
C8 -0.37 -1.75 -0.58 -0.06 0.00 0.07
C9 0.36 -1.80 -1.75 0.02 0.00 0.00
N10 1.66 -1.50 -1.83 0.00 0.00 -0.01
C11 2.27 -1.14 -0.69 -0.02 0.01 0.04
C12 1.62 -1.06 0.54 0.03 0.00 -0.10
H13 -2.31 1.93 -0.39 0.01 0.01 -0.01
H14 -1.70 3.58 -0.14 0.01 0.00 0.00
H15 0.06 1.12 -0.59 0.00 0.01 0.01
H16 0.63 2.75 -0.22 -0.02 -0.01 0.00
H17 0.38 -1.18 3.00 -2.70 -0.27 -3.53
H18 -1.19 -2.07 2.03 0.15 -0.01 0.23
H19 -1.43 -1.98 -0.58 -0.02 -0.01 -0.01
H20 -0.11 -2.09 -2.68 0.00 0.00 0.00
H21 3.32 -0.90 -0.77 0.00 0.00 -0.01
H22 2.16 -0.75 1.42 -0.02 -0.01 0.02

NC(=O)[C@@H]1C[C@H]1/C=C/C1CC1

Energy above the relaxed shape: 0.62 eV

atom x y z Fx Fy Fz
N1 -2.40 -3.28 -1.57 -0.01 -0.01 -0.03
C2 -2.11 -2.77 -0.34 -0.01 0.00 0.05
O3 -2.75 -3.09 0.65 0.01 0.01 -0.01
C4 -0.97 -1.82 -0.30 -0.01 0.00 0.02
C5 -0.15 -1.80 0.97 0.04 -0.01 -0.01
C6 -1.08 -0.67 0.69 0.00 -0.01 -0.02
C7 -0.60 0.67 0.28 0.00 0.03 0.00
C8 0.64 1.12 0.41 0.12 0.17 0.27
C9 1.09 2.45 -0.03 0.67 1.15 0.15
C10 2.18 3.28 0.76 0.80 -10.40 -0.76
C11 2.48 2.60 -0.62 -0.58 1.13 0.80
H12 -1.92 -2.97 -2.39 0.00 0.00 -0.01
H13 -3.19 -3.89 -1.66 0.00 0.00 0.00
H14 -0.46 -1.61 -1.22 0.01 0.00 -0.01
H15 -0.45 -2.50 1.73 0.00 0.00 0.00
H16 0.91 -1.64 0.85 -0.02 0.00 0.00
H17 -2.00 -0.70 1.25 0.00 0.01 0.00
H18 -1.35 1.32 -0.17 0.01 0.00 0.01
H19 1.40 0.50 0.88 0.00 -0.02 0.00
H20 0.33 3.09 -0.45 -0.07 -0.11 -0.17
H21 2.59 2.62 1.60 -0.55 1.51 -0.95
H22 2.12 4.22 0.86 -0.46 6.55 0.59
H23 2.60 3.29 -1.43 -0.07 -0.12 -0.17
H24 3.08 1.70 -0.69 0.14 0.12 0.27

C=C(/C=C/NC(C)=O)CF

Energy above the relaxed shape: 1.41 eV

atom x y z Fx Fy Fz
C1 -0.44 0.18 -3.51 1.50 2.24 2.51
C2 -0.01 0.49 -2.18 0.39 2.42 -7.09
C3 -0.38 -0.16 -1.08 -2.75 -6.50 6.36
C4 -0.02 0.03 0.23 1.49 2.18 -1.60
N5 -0.30 -0.75 1.34 -1.02 -0.14 -1.73
C6 0.11 -0.43 2.59 2.19 -0.55 1.89
C7 -0.26 -1.48 3.64 1.18 1.84 -0.38
O8 0.90 0.48 2.87 -1.46 -0.65 -0.79
C9 0.82 1.70 -1.96 -1.00 2.92 -1.28
F10 1.05 2.45 -3.21 -0.34 -1.22 1.86
H11 -0.17 0.96 -4.29 -0.57 -1.79 0.97
H12 -1.09 -0.68 -3.62 -0.02 0.07 -0.44
H13 -0.98 -1.16 -1.13 0.70 1.78 -0.72
H14 0.65 0.89 0.40 -0.60 -0.79 0.61
H15 -0.88 -1.58 1.19 0.42 0.67 0.33
H16 -1.05 -2.07 3.31 -1.51 -1.48 -0.59
H17 0.61 -2.07 3.91 0.12 -0.06 -0.16
H18 -0.58 -0.94 4.50 -0.23 0.37 0.89
H19 0.28 2.44 -1.27 0.59 -0.91 -0.89
H20 1.78 1.53 -1.55 0.91 -0.40 0.25

COC(=O)[C@@H](Cl)CCC(F)(F)F

Energy above the relaxed shape: 1.33 eV

atom x y z Fx Fy Fz
C1 -0.17 1.20 -3.01 -0.34 1.62 -1.71
O2 0.42 0.25 -2.20 0.24 0.62 3.01
C3 0.51 0.72 -0.85 1.54 -5.00 -2.94
O4 0.14 1.73 -0.46 -1.45 3.95 1.04
C5 1.17 -0.37 -0.04 1.11 1.61 0.84
Cl6 2.94 -0.21 -0.27 -0.22 -0.22 -0.28
C7 0.93 -0.21 1.43 0.48 3.05 1.95
C8 -0.49 -0.25 1.85 -4.07 5.05 0.46
C9 -1.33 -1.38 1.51 -1.49 0.52 -1.10
F10 -2.57 -1.42 2.09 0.80 0.53 -0.41
F11 -1.51 -1.49 0.18 -0.46 0.14 -0.45
F12 -0.72 -2.44 1.86 1.37 -3.64 1.13
H13 -1.17 1.53 -2.70 0.30 -0.29 0.24
H14 -0.25 0.74 -3.99 -0.06 -0.05 -0.14
H15 0.45 2.12 -3.13 -0.32 -0.67 0.29
H16 0.83 -1.29 -0.36 -0.23 -1.82 -0.90
H17 1.34 0.83 1.83 -0.81 -1.92 -1.21
H18 1.45 -0.88 2.06 0.98 -1.24 0.05
H19 -0.76 -0.09 2.95 1.21 -0.11 -1.09
H20 -1.08 0.70 1.34 1.42 -2.13 1.22